Relaxed molecules: computed positions (Å); atoms in no particular order

atom x y z
C1 -0.425 0.727 -0.139
H2 2.026 -1.916 2.744
H3 -2.337 1.453 -4.192
H4 0.996 -1.574 0.536
C5 -0.473 -0.098 -1.360
H6 -0.934 1.679 -0.203
O7 0.036 -1.197 -1.489
C8 0.919 -0.826 1.310
H9 0.134 1.110 1.825
C10 -1.202 0.508 -2.471
C11 0.188 0.391 1.015
C12 -1.808 1.020 -3.380
H13 1.402 -0.263 3.290
C14 1.480 -1.013 2.514

Bonds of each atom but hydrogen, with their lengths:
C1: C5 1.474, H6 1.081, C11 1.349
C5: C1 1.474, O7 1.218, C10 1.460
O7: C5 1.218
C8: H4 1.079, C11 1.450, C14 1.341
C10: C5 1.460, C12 1.207
C11: C1 1.349, C8 1.450, H9 1.084
C12: H3 1.061, C10 1.207
C14: H2 1.080, C8 1.341, H13 1.082

Double bonds: C1=C11, C5=O7, C8=C14
Triple bond: C10#C12

C1=C11 Z: C5 and C8 on the same side

SMILES: C#CC(=O)/C=C\C=C

Atoms in the order of the SMILES: C12, C10, C5, O7, C1, C11, C8, C14

---

atom x y z
H1 -1.862 -1.213 -0.107
C2 0.587 0.008 -0.356
H3 1.583 -0.045 0.087
H4 -0.289 -1.726 1.646
Cl5 -0.306 1.515 1.719
H6 -1.005 1.476 -0.502
H7 0.713 -0.048 -1.439
C8 -0.040 1.339 -0.027
H9 0.015 -2.654 -0.551
Si10 -0.442 -1.472 0.205
Br11 1.047 2.819 -0.675

Bonds of each atom but hydrogen, with their lengths:
C2: H3 1.091, H7 1.092, C8 1.508, Si10 1.888
Cl5: C8 1.775
C8: C2 1.508, Cl5 1.775, H6 1.084, Br11 1.947
Si10: H1 1.477, C2 1.888, H4 1.471, H9 1.476
Br11: C8 1.947

C8 [C@@H]: H6, Cl5, Br11 clockwise seen from C2

SMILES: [SiH3]C[C@@H](Cl)Br

Atoms in the order of the SMILES: Si10, C2, C8, Cl5, Br11